# Conformers, computed (isolated molecules, atoms numbered as in the SMILES, hydrogens last, from a machine-learned potential, ±0.4 kJ/mol)

## C=CO[C@@H](Cl)/C=C/CC(C)=O

| conformer | shape | ΔE (kJ/mol) |
| --- | --- | --- |
| 1 | C1-C2-O3-C4 -6°; C2-O3-C4-Cl5 77°; O3-C4-C6-C7 127°; C6-C7-C8-C9 130°; C7-C8-C9-C10 -166° | 0.00 |
| 2 | C1-C2-O3-C4 -7°; C2-O3-C4-Cl5 77°; O3-C4-C6-C7 2°; C6-C7-C8-C9 -115°; C7-C8-C9-C10 87° | 2.86 |
| 3 | C1-C2-O3-C4 -7°; C2-O3-C4-Cl5 77°; O3-C4-C6-C7 3°; C6-C7-C8-C9 111°; C7-C8-C9-C10 43° | 3.56 |
| 4 | C1-C2-O3-C4 -8°; C2-O3-C4-Cl5 77°; O3-C4-C6-C7 1°; C6-C7-C8-C9 16°; C7-C8-C9-C10 82° | 4.26 |

## C=CO[C@@H](Cl)/C=C\CC(C)=O

| conformer | shape | ΔE (kJ/mol) |
| --- | --- | --- |
| 1 | C1-C2-O3-C4 -8°; C2-O3-C4-Cl5 77°; O3-C4-C6-C7 140°; C6-C7-C8-C9 115°; C7-C8-C9-C10 -89° | 0.00 |
| 2 | C1-C2-O3-C4 -8°; C2-O3-C4-Cl5 77°; O3-C4-C6-C7 144°; C6-C7-C8-C9 119°; C7-C8-C9-C10 -87° | 0.02 |
| 3 | C1-C2-O3-C4 -4°; C2-O3-C4-Cl5 77°; O3-C4-C6-C7 150°; C6-C7-C8-C9 -81°; C7-C8-C9-C10 -77° | 0.80 |
| 4 | C1-C2-O3-C4 -5°; C2-O3-C4-Cl5 78°; O3-C4-C6-C7 131°; C6-C7-C8-C9 69°; C7-C8-C9-C10 68° | 1.18 |

## CC(C)c1cccc(S(=O)(=O)NCS)c1

| conformer | shape | ΔE (kJ/mol) |
| --- | --- | --- |
| 1 | C1-C2-C4-C5 63°; C7-C8-S9-O10 161°; C8-S9-N12-C13 -63°; S9-N12-C13-S14 -176°; N12-C13-S14-H29 64° | 0.00 |
| 2 | C1-C2-C4-C5 61°; C7-C8-S9-O10 25°; C8-S9-N12-C13 -64°; S9-N12-C13-S14 -174°; N12-C13-S14-H29 64° | 0.01 |
| 3 | C1-C2-C4-C5 57°; C7-C8-S9-O10 156°; C8-S9-N12-C13 63°; S9-N12-C13-S14 175°; N12-C13-S14-H29 -64° | 0.14 |
| 4 | C1-C2-C4-C5 -114°; C7-C8-S9-O10 40°; C8-S9-N12-C13 -81°; S9-N12-C13-S14 178°; N12-C13-S14-H29 -62° | 3.47 |
| 5 | C1-C2-C4-C5 126°; C7-C8-S9-O10 13°; C8-S9-N12-C13 84°; S9-N12-C13-S14 178°; N12-C13-S14-H29 63° | 3.89 |

## C[C@@H]1C=CCC[C@@H]1CO

| conformer | shape | ΔE (kJ/mol) |
| --- | --- | --- |
| 1 | C6-C7-C8-O9 67°; C7-C8-O9-H23 -176° | 0.00 |
| 2 | C6-C7-C8-O9 178°; C7-C8-O9-H23 66° | 0.02 |
| 3 | C6-C7-C8-O9 57°; C7-C8-O9-H23 -68° | 3.23 |
| 4 | C6-C7-C8-O9 -49°; C7-C8-O9-H23 176° | 5.79 |
| 5 | C6-C7-C8-O9 159°; C7-C8-O9-H23 -60° | 6.21 |

## C[C@@H]1C=CCC[C@H]1CO

| conformer | shape | ΔE (kJ/mol) |
| --- | --- | --- |
| 1 | C6-C7-C8-O9 66°; C7-C8-O9-H23 -65° | 0.00 |
| 2 | C6-C7-C8-O9 64°; C7-C8-O9-H23 -178° | 0.40 |
| 3 | C6-C7-C8-O9 -62°; C7-C8-O9-H23 -179° | 0.61 |
| 4 | C6-C7-C8-O9 -55°; C7-C8-O9-H23 180° | 1.22 |
| 5 | C6-C7-C8-O9 -172°; C7-C8-O9-H23 63° | 1.90 |

## CCCOB(O)c1c[nH]nc1CCF

| conformer | shape | ΔE (kJ/mol) |
| --- | --- | --- |
| 1 | C1-C2-C3-O4 63°; C2-C3-O4-B5 175°; C3-O4-B5-O6 1°; O4-B5-O6-H22 0°; O4-B5-C7-C8 179° | 0.00 |
| 2 | C1-C2-C3-O4 65°; C2-C3-O4-B5 -173°; C3-O4-B5-O6 -2°; O4-B5-O6-H22 0°; O4-B5-C7-C8 174° | 4.71 |
| 3 | C1-C2-C3-O4 -179°; C2-C3-O4-B5 179°; C3-O4-B5-O6 1°; O4-B5-O6-H22 1°; O4-B5-C7-C8 2° | 4.72 |
| 4 | C1-C2-C3-O4 -66°; C2-C3-O4-B5 102°; C3-O4-B5-O6 -1°; O4-B5-O6-H22 -2°; O4-B5-C7-C8 0° | 5.74 |